## Conformers (computed, isolated molecules, atoms numbered as in the SMILES, hydrogens last, ±0.1 kcal/mol)

### C=C(C)COC(=O)/C=C\C#N

conformer  shape                                                                   ΔE (kcal/mol)
1          C1-C2-C4-O5 124°; C2-C4-O5-C6 179°; C4-O5-C6-O7 1°; O5-C6-C8-C9 7°      0.00
2          C1-C2-C4-O5 -113°; C2-C4-O5-C6 88°; C4-O5-C6-O7 6°; O5-C6-C8-C9 18°     0.37
3          C1-C2-C4-O5 0°; C2-C4-O5-C6 -176°; C4-O5-C6-O7 0°; O5-C6-C8-C9 6°       0.63
4          C1-C2-C4-O5 121°; C2-C4-O5-C6 177°; C4-O5-C6-O7 -1°; O5-C6-C8-C9 -179°  0.94
5          C1-C2-C4-O5 0°; C2-C4-O5-C6 -180°; C4-O5-C6-O7 0°; O5-C6-C8-C9 179°     1.20

### C=C(C)COC(=O)/C=C/C(=O)O

conformer  shape                                                                                     ΔE (kcal/mol)
1          C1-C2-C4-O5 122°; C2-C4-O5-C6 178°; C4-O5-C6-O7 -1°; O5-C6-C8-C9 -179°; C8-C9-C10-O11 0°  0.00
2          C1-C2-C4-O5 -1°; C2-C4-O5-C6 176°; C4-O5-C6-O7 0°; O5-C6-C8-C9 177°; C8-C9-C10-O11 -1°    0.30